## Reaction energies (calculated, isolated molecules, 298.15 K, ±0.6 kcal/mol)

| reaction | heat of reaction (kcal/mol) | ΔG (kcal/mol) |
| --- | --- | --- |
| NS(=O)(=O)c1cscc1[N+](=O)[O-] + O → NS(=O)(=O)c1ccsc1 + O[N+](=O)[O-] | 25.4 | 22.9 |
| NS(=O)(=O)c1csc([N+](=O)[O-])c1 + O → NS(=O)(=O)c1ccsc1 + O[N+](=O)[O-] | 23.9 | 22.2 |
| NS(=O)(=O)c1cscc1Cl + Cl → NS(=O)(=O)c1ccsc1 + ClCl | 26.2 | 25.1 |
| NS(=O)(=O)c1ccsc1Cl + Cl → NS(=O)(=O)c1ccsc1 + ClCl | 23.2 | 22.3 |
| NS(=O)(=O)c1coc(Cl)n1 + Cl → NS(=O)(=O)c1cocn1 + ClCl | 24.5 | 24.2 |
| NS(=O)(=O)c1ncoc1[N+](=O)[O-] + O → NS(=O)(=O)c1cocn1 + O[N+](=O)[O-] | 16.0 | 14.1 |
| NS(=O)(=O)c1coc([N+](=O)[O-])n1 + O → NS(=O)(=O)c1cocn1 + O[N+](=O)[O-] | 16.5 | 15.4 |
| NS(=O)(=O)c1ncoc1Cl + Cl → NS(=O)(=O)c1cocn1 + ClCl | 23.1 | 22.4 |
| NS(=O)(=O)c1nnsc1[N+](=O)[O-] + O → NS(=O)(=O)c1csnn1 + O[N+](=O)[O-] | 13.7 | 11.6 |
| NS(=O)(=O)c1nnsc1Cl + Cl → NS(=O)(=O)c1csnn1 + ClCl | 21.4 | 20.5 |
| NS(=O)(=O)c1nc([N+](=O)[O-])co1 + O → NS(=O)(=O)c1ncco1 + O[N+](=O)[O-] | 22.6 | 21.3 |
| NS(=O)(=O)c1ncc([N+](=O)[O-])o1 + O → NS(=O)(=O)c1ncco1 + O[N+](=O)[O-] | 19.5 | 18.2 |
| NS(=O)(=O)c1nc(Cl)co1 + Cl → NS(=O)(=O)c1ncco1 + ClCl | 25.4 | 24.8 |
| NS(=O)(=O)c1ncc(Cl)o1 + Cl → NS(=O)(=O)c1ncco1 + ClCl | 24.5 | 24.0 |
| NS(=O)(=O)c1ncc([N+](=O)[O-])s1 + O → NS(=O)(=O)c1nccs1 + O[N+](=O)[O-] | 21.7 | 20.4 |
| NS(=O)(=O)c1nc(Cl)cs1 + Cl → NS(=O)(=O)c1nccs1 + ClCl | 26.8 | 26.3 |
| NS(=O)(=O)c1ncc(Cl)s1 + Cl → NS(=O)(=O)c1nccs1 + ClCl | 23.7 | 23.3 |
| NS(=O)(=O)c1nc([N+](=O)[O-])cs1 + O → NS(=O)(=O)c1nccs1 + O[N+](=O)[O-] | 24.5 | 23.2 |
| NS(=O)(=O)c1nc([N+](=O)[O-])no1 + O → NS(=O)(=O)c1ncno1 + O[N+](=O)[O-] | 15.6 | 14.4 |
| NS(=O)(=O)c1nc(Cl)no1 + Cl → NS(=O)(=O)c1ncno1 + ClCl | 24.6 | 24.0 |
| NS(=O)(=O)c1nsc([N+](=O)[O-])n1 + O → NS(=O)(=O)c1ncsn1 + O[N+](=O)[O-] | 18.5 | 17.3 |
| NS(=O)(=O)c1nsc(Cl)n1 + Cl → NS(=O)(=O)c1ncsn1 + ClCl | 25.8 | 25.3 |
| Nc1[nH]cc([N+](=O)[O-])c1S + O → Nc1[nH]ccc1S + O[N+](=O)[O-] | 29.3 | 28.2 |
| Nc1[nH]cc(Cl)c1S + Cl → Nc1[nH]ccc1S + ClCl | 27.0 | 26.7 |
| Nc1[nH]c(Cl)cc1S + Cl → Nc1[nH]ccc1S + ClCl | 26.8 | 26.5 |
| Nc1[nH]c([N+](=O)[O-])cc1S + O → Nc1[nH]ccc1S + O[N+](=O)[O-] | 32.3 | 30.8 |
| Nc1[nH]nc([N+](=O)[O-])c1Cl + O → Nc1[nH]ncc1Cl + O[N+](=O)[O-] | 23.6 | 22.1 |
| Nc1[nH]nc(Cl)c1Cl + Cl → Nc1[nH]ncc1Cl + ClCl | 27.3 | 26.8 |
| Nc1c(O)[nH]c(Cl)c1S + Cl → Nc1c(S)c[nH]c1O + ClCl | 25.6 | 25.9 |
| Nc1c(O)[nH]c([N+](=O)[O-])c1S + O → Nc1c(S)c[nH]c1O + O[N+](=O)[O-] | 34.1 | 31.9 |
| Nc1c(F)n[nH]c1Cl + Cl → Nc1c[nH]nc1F + ClCl | 27.0 | 26.3 |
| Nc1c(F)n[nH]c1[N+](=O)[O-] + O → Nc1c[nH]nc1F + O[N+](=O)[O-] | 30.5 | 28.1 |